**Bond dissociation enthalpies, computed (gas phase, 298.15 K, from a machine-learned potential, ±0.02 eV)**

**C=CC(=C)NC(C)=O**

| bond | radicals formed | bond dissociation enthalpy (eV) |
| --- | --- | --- |
| C-H | [CH]=C(C=C)NC(C)=O + hydrogen atom, [H] | 4.914 |
| C-C | vinyl radical, [CH]=C + C=[C]NC(C)=O | 4.843 |
| C-H | [CH]=CC(=C)NC(C)=O + hydrogen atom, [H] | 4.755 |
| C-H | C=[C]C(=C)NC(C)=O + hydrogen atom, [H] | 4.548 |
| C-N | C=[C]C=C + CC([NH])=O | 4.264 |
| C-H | [CH2]C(=O)NC(=C)C=C + hydrogen atom, [H] | 4.245 |
| N-H | C=CC(=C)[N]C(C)=O + hydrogen atom, [H] | 4.153 |
| C-C | C=CC(=C)N[C]=O + methyl radical, [CH3] | 3.806 |
| C-N | C=CC(=C)[NH] + acetyl radical, C[C]=O | 3.559 |

**C=CC(=C)P(C)C**

| bond | radicals formed | bond dissociation enthalpy (eV) |
| --- | --- | --- |
| C-H | [CH]=CC(=C)P(C)C + hydrogen atom, [H] | 4.805 |
| C-H | [CH]=C(C=C)P(C)C + hydrogen atom, [H] | 4.734 |
| C-C | vinyl radical, [CH]=C + C=[C]P(C)C | 4.571 |
| C-H | C=[C]C(=C)P(C)C + hydrogen atom, [H] | 4.297 |
| C-H | [CH2]P(C)C(=C)C=C + hydrogen atom, [H] | 4.226 |
| C-P | C=[C]C=C + C[P]C | 3.180 |
| C-P | C=CC(=C)[P]C + methyl radical, [CH3] | 3.079 |

**C=CC(=C)[SiH3]**

| bond | radicals formed | bond dissociation enthalpy (eV) |
| --- | --- | --- |
| C-H | [CH]=CC(=C)[SiH3] + hydrogen atom, [H] | 4.814 |
| C-H | [CH]=C([SiH3])C=C + hydrogen atom, [H] | 4.722 |
| C-C | vinyl radical, [CH]=C + C=[C][SiH3] | 4.638 |
| C-H | C=[C]C(=C)[SiH3] + hydrogen atom, [H] | 4.336 |
| Si-H | C=CC(=C)[SiH2] + hydrogen atom, [H] | 3.947 |
| C-Si | C=[C]C=C + [SiH3] | 3.753 |

**C=CC(=C)[Si](C)(C)C**

| bond | radicals formed | bond dissociation enthalpy (eV) |
| --- | --- | --- |
| C-H | [CH]=CC(=C)[Si](C)(C)C + hydrogen atom, [H] | 4.775 |
| C-H | [CH]=C(C=C)[Si](C)(C)C + hydrogen atom, [H] | 4.699 |
| C-C | vinyl radical, [CH]=C + C=[C][Si](C)(C)C | 4.570 |
| C-H | [CH2][Si](C)(C)C(=C)C=C + hydrogen atom, [H] | 4.375 |
| C-H | C=[C]C(=C)[Si](C)(C)C + hydrogen atom, [H] | 4.247 |
| C-Si | C=CC(=C)[Si](C)C + methyl radical, [CH3] | 3.960 |
| C-Si | C=[C]C=C + C[Si](C)C | 3.925 |

**C=CCC(=C)C=C**

| bond | radicals formed | bond dissociation enthalpy (eV) |
| --- | --- | --- |
| C-C | C=[C]CC=C + vinyl radical, [CH]=C | 4.903 |
| C-H | [CH]=C(C=C)CC=C + hydrogen atom, [H] | 4.880 |
| C-H | [CH]=CCC(=C)C=C + hydrogen atom, [H] | 4.826 |
| C-H | [CH]=CC(=C)CC=C + hydrogen atom, [H] | 4.811 |
| C-H | C=[C]CC(=C)C=C + hydrogen atom, [H] | 4.681 |
| C-H | C=[C]C(=C)CC=C + hydrogen atom, [H] | 4.427 |
| C-C | vinyl radical, [CH]=C + [CH2]C(=C)C=C | 3.846 |
| C-H | C=C[CH]C(=C)C=C + hydrogen atom, [H] | 3.465 |
| C-C | allyl radical, [CH2]C=C + C=[C]C=C | 3.327 |

**C#CC(=C)COC=C**

| bond | radicals formed | bond dissociation enthalpy (eV) |
| --- | --- | --- |
| C-C | [C]#C + C=[C]COC=C | 5.937 |
| C-H | [C]#CC(=C)COC=C + hydrogen atom, [H] | 5.676 |
| C-H | [CH]=C(C#C)COC=C + hydrogen atom, [H] | 4.951 |
| C-H | [CH]=COCC(=C)C#C + hydrogen atom, [H] | 4.900 |
| C-H | C#CC(=C)CO[C]=C + hydrogen atom, [H] | 4.777 |
| C-O | C#CC(=C)C[O] + vinyl radical, [CH]=C | 4.355 |
| C-C | C#C[C]=C + [CH2]OC=C | 3.893 |
| C-H | C#CC(=C)[CH]OC=C + hydrogen atom, [H] | 3.666 |
| C-O | C#CC([CH2])=C + C=C[O] | 2.268 |

**C#CCC(=C)COC=C**

| bond | radicals formed | bond dissociation enthalpy (eV) |
| --- | --- | --- |
| C-H | [C]#CCC(=C)COC=C + hydrogen atom, [H] | 5.784 |
| C-H | [CH]=COCC(=C)CC#C + hydrogen atom, [H] | 4.907 |
| C-H | [CH]=C(CC#C)COC=C + hydrogen atom, [H] | 4.886 |
| C-C | [C]#C + [CH2]C(=C)COC=C | 4.865 |
| C-H | C#CCC(=C)CO[C]=C + hydrogen atom, [H] | 4.766 |
| C-O | C#CCC(=C)C[O] + vinyl radical, [CH]=C | 4.386 |
| C-C | C#CC[C]=C + [CH2]OC=C | 4.275 |
| C-C | C#C[CH2] + C=[C]COC=C | 3.878 |
| C-H | C#CCC(=C)[CH]OC=C + hydrogen atom, [H] | 3.686 |
| C-H | C#C[CH]C(=C)COC=C + hydrogen atom, [H] | 3.497 |
| C-O | C#CCC([CH2])=C + C=C[O] | 2.280 |

**C=C(C)COC=CCF**

| bond | radicals formed | bond dissociation enthalpy (eV) |
| --- | --- | --- |
| C-H | [CH]=C(C)COC=CCF + hydrogen atom, [H] | 4.872 |
| C-H | C=C(C)COC=[C]CF + hydrogen atom, [H] | 4.835 |
| C-H | C=C(C)CO[C]=CCF + hydrogen atom, [H] | 4.747 |
| C-C | [CH]=COCC(=C)C + [CH2]F | 4.545 |
| C-O | C=C(C)C[O] + [CH]=CCF | 4.417 |
| C-C | C=[C]COC=CCF + methyl radical, [CH3] | 4.392 |
| C-C | C=[C]C + [CH2]OC=CCF | 4.220 |
| C-F | [CH2]C=COCC(=C)C + fluorine atom, [F] | 4.206 |
| C-H | [CH2]C(=C)COC=CCF + hydrogen atom, [H] | 3.868 |
| C-H | C=C(C)COC=C[CH]F + hydrogen atom, [H] | 3.738 |
| C-H | C=C(C)[CH]OC=CCF + hydrogen atom, [H] | 3.696 |
| C-O | [CH2]C(=C)C + [O]C=CCF | 2.228 |